## Conformers (computed, gas phase, atoms numbered as in the SMILES, hydrogens last, ±0.1 kcal/mol)

### O=C([C@H]1CCCCN1)[C@@]12CCN[C@H]1COCC2

| conformer | shape | ΔE (kcal/mol) |
| --- | --- | --- |
| 1 | O1-C2-C3-C4 -40°; O1-C2-C9-C10 138°; C2 on C3 equatorial; C2 on C9 axial; C10 on C9 equatorial; N12 on C13 equatorial; hydrogen bond N12-H···N8 2.22 Å | 0.00 |
| 2 | O1-C2-C3-C4 -25°; O1-C2-C9-C10 -57°; hydrogen bond N12-H···O1 2.19 Å | 0.70 |
| 3 | O1-C2-C3-C4 -123°; O1-C2-C9-C10 -146°; C2 on C3 equatorial; C2 on C9 axial; C10 on C9 equatorial; N12 on C13 equatorial | 2.32 |
| 4 | O1-C2-C3-C4 -68°; O1-C2-C9-C10 -104°; hydrogen bond N12-H···O1 2.28 Å | 3.23 |
| 5 | O1-C2-C3-C4 -98°; O1-C2-C9-C10 103°; C2 on C3 equatorial; C2 on C9 axial; C10 on C9 equatorial; N12 on C13 equatorial | 3.28 |

### O=C([C@H]1CCCCN1)n1cnnn1

| conformer | shape | ΔE (kcal/mol) |
| --- | --- | --- |
| 1 | O1-C2-C3-C4 -97°; O1-C2-N9-C10 2°; C2 on C3 equatorial | 0.00 |
| 2 | O1-C2-C3-C4 -4°; O1-C2-N9-C10 -3°; C2 on C3 axial | 0.36 |
| 3 | O1-C2-C3-C4 -8°; O1-C2-N9-C10 -176°; C2 on C3 equatorial | 4.26 |
| 4 | O1-C2-C3-C4 -111°; O1-C2-N9-C10 3° | 4.78 |
| 5 | O1-C2-C3-C4 -4°; O1-C2-N9-C10 -4° | 4.81 |

### O=C([C@H]1CCCCNC1)[C@H]1C[C@@H]2CCN[C@H]2C1

| conformer | shape | ΔE (kcal/mol) |
| --- | --- | --- |
| 1 | O1-C2-C3-C4 -51°; O1-C2-C10-C11 -7° | 0.00 |
| 2 | O1-C2-C3-C4 -93°; O1-C2-C10-C11 -95° | 0.02 |
| 3 | O1-C2-C3-C4 -45°; O1-C2-C10-C11 -8° | 0.03 |
| 4 | O1-C2-C3-C4 -110°; O1-C2-C10-C11 -56° | 0.18 |
| 5 | O1-C2-C3-C4 105°; O1-C2-C10-C11 -42° | 0.36 |

### O=C([C@H]1CCCCNC1)[C@H]1C[C@@H]2CCN[C@@H]2C1

| conformer | shape | ΔE (kcal/mol) |
| --- | --- | --- |
| 1 | O1-C2-C3-C4 -43°; O1-C2-C10-C11 -14° | 0.00 |
| 2 | O1-C2-C3-C4 -25°; O1-C2-C10-C11 -56° | 0.38 |
| 3 | O1-C2-C3-C4 -15°; O1-C2-C10-C11 -65° | 0.65 |
| 4 | O1-C2-C3-C4 -20°; O1-C2-C10-C11 -25° | 0.68 |
| 5 | O1-C2-C3-C4 -96°; O1-C2-C10-C11 -89° | 0.80 |

### O=C([C@H]1CCCCNC1)[C@@H]1C[C@H]2CCN[C@H]2C1

| conformer | shape | ΔE (kcal/mol) |
| --- | --- | --- |
| 1 | O1-C2-C3-C4 -93°; O1-C2-C10-C11 24° | 0.00 |
| 2 | O1-C2-C3-C4 -47°; O1-C2-C10-C11 105° | 0.60 |
| 3 | O1-C2-C3-C4 -6°; O1-C2-C10-C11 114° | 0.96 |
| 4 | O1-C2-C3-C4 -45°; O1-C2-C10-C11 104° | 2.36 |

### O=C([C@H]1CCCCSC1)N1CCCCC1

| conformer | shape | ΔE (kcal/mol) |
| --- | --- | --- |
| 1 | O1-C2-C3-C4 -95°; O1-C2-N10-C11 1° | 0.00 |
| 2 | O1-C2-C3-C4 -17°; O1-C2-N10-C11 1° | 0.40 |
| 3 | O1-C2-C3-C4 -96°; O1-C2-N10-C11 178° | 0.97 |
| 4 | O1-C2-C3-C4 -23°; O1-C2-N10-C11 3° | 1.70 |
| 5 | O1-C2-C3-C4 -37°; O1-C2-N10-C11 5° | 3.54 |